**Geometry of N[C@@H](CO)C(=O)OCC(F)(F)F, C5H8F3NO3, computed (isolated molecules, Å, at the energy minimum)**

Rotational constants (GHz): 1.830, 0.417, 0.372

20
C5H8F3NO3
O -0.4284 0.1311 0.8501
F 0.5487 -0.4515 3.3553
H 1.9895 -0.5230 -1.3158
H -0.9847 -1.1308 -1.2747
H 0.3086 0.9468 -2.8337
H 1.1709 -1.7001 -0.2724
N -0.2020 0.0729 -2.7844
F -0.5735 1.1821 4.2094
O 1.2361 -2.2242 -2.2263
H -1.1509 0.2793 -3.0620
H -1.3445 1.7250 1.8141
C -0.4636 1.0919 1.8948
H 0.4296 1.7119 1.8888
F -1.6015 -0.4582 3.2568
C -0.2423 0.6524 -0.3791
O -0.1260 1.8311 -0.5847
C 1.1458 -1.2215 -1.2481
C -0.5237 0.3209 3.1893
C -0.1584 -0.4369 -1.4269
H 0.9704 -1.7992 -3.0506